Electron affinities of radicals, calculated (isolated molecules, 298.15 K, from a machine-learned potential, ±0.018 eV):

radical	anion	electron affinity (eV)
CC([O])CCF	CC([O-])CCF	2.198
CC([O])CCN(C)C	CC([O-])CCN(C)C	1.995
CC(O)CC[S]	CC(O)CC[S-]	2.498